Bond strengths, calculated (gas phase, 298.15 K, some bonds left out, machine-learned potential, ±0.02 eV)

CC(=O)CC(=O)CC(=O)Br

bond: radicals formed, bond dissociation enthalpy (eV)
C-H: [CH2]C(=O)CC(=O)CC(=O)Br + [H], 4.214
C-H: CC(=O)CC(=O)[CH]C(=O)Br + [H], 3.987
C-H: CC(=O)[CH]C(=O)CC(=O)Br + [H], 3.958
C-C: [CH3] + O=[C]CC(=O)CC(=O)Br, 3.741
C-C: [CH2]C(C)=O + O=[C]CC(=O)Br, 3.459
C-C: CC(=O)C[C]=O + [CH2]C(=O)Br, 3.397
C-C: C[C]=O + [CH2]C(=O)CC(=O)Br, 3.377
C-Br: CC(=O)CC(=O)C[C]=O + [Br], 2.965

O=CN(CBr)CCc1ccccc1

C-H: O=CN(CBr)CCc1cc[c]cc1 + [H], 4.903
C-H: O=CN(CBr)CCc1c[c]ccc1 + [H], 4.886
C-H: O=CN(CBr)CCc1[c]cccc1 + [H], 4.881
C-C: [CH2]CN(C=O)CBr + [c]1ccccc1, 4.548
C-N: O=C[N]CBr + [CH2]Cc1ccccc1, 4.371
C-H: O=CN([CH]Br)CCc1ccccc1 + [H], 4.176
C-H: O=CN([CH]Cc1ccccc1)CBr + [H], 4.176
C-N: [CH]=O + BrC[N]CCc1ccccc1, 4.152
C-N: O=C[N]CCc1ccccc1 + [CH2]Br, 4.149
C-H: O=[C]N(CBr)CCc1ccccc1 + [H], 4.126
C-H: O=CN(CBr)C[CH]c1ccccc1 + [H], 3.875
C-C: [CH2]N(C=O)CBr + [CH2]c1ccccc1, 3.236
C-Br: [CH2]N(C=O)CCc1ccccc1 + [Br], 2.844